Electron affinities of radicals, calculated (gas phase, 298.15 K, ±0.019 eV):

radical: anion | electron affinity (eV)
NCCN=CC[S]: NCCN=CC[S-] | 2.470